Computed positions (Å), relaxed positions (Å), forces (eV/Å, ±0.009) and work on the way back, half of force times distance (eV), a distorted molecule. Atoms in the order of the SMILES, hydrogens last

## O=C1N[C@H](OC(F)(F)F)[C@@H]1O

15
positions, relaxed positions, forces, work
O 1.94 0.08 2.78 1.90 -0.14 2.64 -0.71 0.35 -2.53 0.15
C 1.20 0.10 1.82 1.05 0.00 1.82 -3.39 -1.84 3.44 0.35
N 0.03 -0.85 1.54 -0.10 -0.72 1.54 5.20 8.24 -5.93 0.20
C -0.39 0.10 0.30 -0.46 0.00 0.36 -2.25 -3.77 2.54 0.34
O -0.23 -0.66 -0.80 -0.18 -0.77 -0.81 2.87 -1.18 -3.08 0.15
C -0.97 -0.58 -1.96 -0.99 -0.52 -1.86 -6.33 8.91 11.40 0.90
F -2.23 -0.92 -1.51 -2.25 -0.88 -1.62 0.01 -0.58 -1.26 0.06
F -1.21 0.78 -2.32 -1.01 0.77 -2.20 1.18 -1.92 -0.08 0.12
F -0.57 -1.23 -2.80 -0.55 -1.22 -2.89 3.91 -6.16 -8.44 0.39
C 0.62 1.02 0.73 0.70 0.99 0.68 5.10 1.58 -0.80 0.20
O 1.69 1.24 -0.21 1.62 1.26 -0.31 -1.19 2.88 0.86 0.03
H -0.56 -1.41 1.91 -0.52 -1.53 1.96 -4.20 -4.73 3.65 0.29
H -1.39 0.46 0.24 -1.48 0.38 0.32 -0.84 0.45 0.86 0.05
H 0.21 1.99 1.05 0.35 1.94 1.07 0.54 -0.40 0.05 0.05
H 1.93 0.47 -0.67 1.91 0.43 -0.70 0.11 -1.83 -0.69 0.05

Sum of the work: 3.33 eV. Energy above the relaxed shape: 3.31 eV